## Conformers of C=C[C@H]([SiH3])OC/C=C\CCl (computed, isolated molecules, atoms numbered as in the SMILES, hydrogens last, ±0.4 kJ/mol)

conformer	shape	ΔE (kJ/mol)
1	C1-C2-C3-Si4 101°; C2-C3-O5-C6 -73°; C3-O5-C6-C7 -70°; O5-C6-C7-C8 108°; C7-C8-C9-Cl10 -116°	0.00
2	C1-C2-C3-Si4 103°; C2-C3-O5-C6 -80°; C3-O5-C6-C7 168°; O5-C6-C7-C8 -14°; C7-C8-C9-Cl10 -111°	6.51
3	C1-C2-C3-Si4 -108°; C2-C3-O5-C6 -69°; C3-O5-C6-C7 -177°; O5-C6-C7-C8 -130°; C7-C8-C9-Cl10 -105°	8.23
4	C1-C2-C3-Si4 108°; C2-C3-O5-C6 -162°; C3-O5-C6-C7 71°; O5-C6-C7-C8 16°; C7-C8-C9-Cl10 -117°	9.61
5	C1-C2-C3-Si4 111°; C2-C3-O5-C6 -151°; C3-O5-C6-C7 67°; O5-C6-C7-C8 50°; C7-C8-C9-Cl10 133°	12.43